## Bond dissociation enthalpy by substituent, computed (isolated molecules, 298.15 K, machine-learned potential, ±0.02 eV)

| substituent | molecule | product | bond dissociation enthalpy (eV) |
| --- | --- | --- | --- |
| methylthio | CSc1cccc(OC(C)=O)c1 | CSc1[c]ccc(OC(C)=O)c1 + [H] | 4.895 |
| hydroxymethyl | CC(=O)Oc1cccc(CO)c1 | CC(=O)Oc1cc[c]c(CO)c1 + [H] | 4.905 |
| carboxy | CC(=O)Oc1cccc(C(=O)O)c1 | CC(=O)Oc1cc[c]c(C(=O)O)c1 + [H] | 4.967 |
| fluoro | CC(=O)Oc1cccc(F)c1 | CC(=O)Oc1cc[c]c(F)c1 + [H] | 5.025 |
| nitro | CC(=O)Oc1cccc([N+](=O)[O-])c1 | CC(=O)Oc1cc[c]c([N+](=O)[O-])c1 + [H] | 5.039 |

| substituent | molecule | product | bond dissociation enthalpy (eV) |
| --- | --- | --- | --- |
| dimethylamino | CN(C)c1ccncn1 | CN(C)c1ccn[c]n1 + [H] | 4.669 |
| 4-methylphenyl | Cc1ccc(-c2ccncn2)cc1 | Cc1ccc(-c2ccn[c]n2)cc1 + [H] | 4.699 |
| cyclobutyl | c1cc(C2CCC2)ncn1 | [c]1nccc(C2CCC2)n1 + [H] | 4.700 |
| allyl | C=CCc1ccncn1 | C=CCc1ccn[c]n1 + [H] | 4.701 |
| nitro | O=[N+]([O-])c1ccncn1 | O=[N+]([O-])c1ccn[c]n1 + [H] | 4.791 |

| substituent | molecule | product | bond dissociation enthalpy (eV) |
| --- | --- | --- | --- |
| vinyl | C=CCC(C)C(C)(C)C | C=C[CH]C(C)C(C)(C)C + [H] | 3.660 |
| formyl | CC(CC=O)C(C)(C)C | CC([CH]C=O)C(C)(C)C + [H] | 3.881 |
| acetyl | CC(=O)CC(C)C(C)(C)C | CC(=O)[CH]C(C)C(C)(C)C + [H] | 3.939 |
| cyano | CC(CC#N)C(C)(C)C | CC([CH]C#N)C(C)(C)C + [H] | 3.993 |
| benzyl | CC(CCc1ccccc1)C(C)(C)C | CC([CH]Cc1ccccc1)C(C)(C)C + [H] | 4.252 |